# Enthalpies of isomers of C9H15FN4O3, computed (gas phase, 298.15 K, from a machine-learned potential, ±0.3 kcal/mol)

isomer: relative enthalpy (kcal/mol)
C[C@@]1(F)[C@@H](O)CC[C@H](C(=O)O)[C@@H](NN)N1C#N: 3.4
C[C@@]1(F)[C@@H](O)CC[C@@H](C(=O)O)[C@H](NN)N1C#N: 2.0
C[C@@]1(F)[C@@H](O)CC[C@H](C(=O)O)[C@H](NN)N1C#N: 0.9
C[C@@]1(F)[C@@H](O)CC[C@@H](C(=O)O)[C@@H](NN)N1C#N: 0.0